Computed electron affinities of radicals (gas phase, 298.15 K, ±0.5 kcal/mol)

radical: anion, electron affinity (kcal/mol)
- [CH2]S(=O)(=O)CC=NCS: [CH2-]S(=O)(=O)CC=NCS, 57.9
- CS(=O)(=O)CC=NC[S]: CS(=O)(=O)CC=NC[S-], 63.3
- CS(=O)(=O)[CH]C=NCS: CS(=O)(=O)[CH-]C=NCS, 66.8